Calculated geometry (gas phase, Å, at the energy minimum)

O=C(NS)Nc1ccco1, C5H6N2O2S

Rotational constants (GHz): 2.889, 0.605, 0.502

16
O=C(NS)Nc1ccco1
O 1.6604 0.1975 -0.9437
H 0.1572 -2.2385 0.6424
H -3.3688 1.0314 1.0695
H 2.6455 -2.8669 -0.3745
C 0.8326 -1.6123 0.0936
C 2.1295 -1.9259 -0.4411
O -1.8448 -0.8320 0.9987
H -1.7729 3.4224 1.1421
N -0.4043 0.5910 -0.0518
H 3.4822 -0.5620 -1.5853
N -2.5168 1.2919 0.6030
C 2.5848 -0.8113 -1.0530
S -2.3279 2.8616 0.0517
H -0.2919 1.5109 -0.4454
C -1.5855 0.2609 0.5435
C 0.6206 -0.3187 -0.2496

O=C(N[SiH3])NBr, CH5BrN2OSi

Rotational constants (GHz): 4.518, 0.814, 0.700

11
O=C(N[SiH3])NBr
C 0.2265 -0.6803 -0.5788
H -1.3705 0.4683 -0.0552
N -0.3859 0.3264 0.0948
N -0.5220 -1.4120 -1.5087
H -0.0880 -2.3091 -1.6765
O 1.4158 -0.9152 -0.4646
Si 0.5982 1.3267 1.1389
H 1.6259 2.0372 0.3672
H 1.2117 0.5182 2.1997
Br -2.3506 -1.6462 -1.2306
H -0.3611 2.2861 1.7137

O=C(N[SiH3])NC(F)F, C2H6F2N2OSi

Rotational constants (GHz): 5.244, 0.685, 0.678

14
O=C(N[SiH3])NC(F)F
H -0.6539 -2.5057 -2.6316
O -0.0647 1.2120 -0.6918
H 0.3175 -0.6786 1.8246
H 0.3144 2.2267 1.3711
N 0.1699 0.1846 1.3322
H 0.6453 -0.5210 -3.0750
Si -0.5032 -1.0680 -2.3429
F -0.2712 1.4672 3.1376
C -0.0327 0.1887 -0.0327
H -0.2183 -1.8547 -0.0404
F 1.7698 1.3605 2.4420
H -1.7362 -0.3508 -2.6905
N -0.2164 -1.0315 -0.6173
C 0.4797 1.3707 2.0146

O=C(N[SiH3])NCc1ccccc1, C8H12N2OSi

Rotational constants (GHz): 1.974, 0.370, 0.340

24
O=C(N[SiH3])NCc1ccccc1
H -1.2363 1.8772 3.5978
C 1.5280 -0.6533 -0.2972
N 0.8458 -1.0446 0.9271
H 0.2046 -1.8156 0.8557
H -0.0330 1.5556 -0.3897
H 2.1889 0.1666 -0.0271
Si -0.5714 0.6908 4.1526
C 0.5817 -0.2366 -1.3939
N -0.2500 -0.4891 2.9112
H -0.5635 -1.4430 2.9548
H 0.6466 1.0752 4.8793
C 0.4209 -1.0241 -2.5303
H 1.0011 -1.9322 -2.6367
H 2.1389 -1.4906 -0.6325
H -0.5873 -1.2713 -4.4098
O 1.0516 1.0222 1.8777
H -1.4899 -0.0133 5.0687
C -0.1642 0.9384 -1.2689
C -1.2162 0.5133 -3.3974
C -1.0588 1.3078 -2.2641
H -1.9124 0.8053 -4.1708
C -0.4730 -0.6520 -3.5312
C 0.5783 -0.1064 1.8849
H -1.6303 2.2195 -2.1604

O=C(Nc1ccc(C(F)(F)F)cc1)NC1CCC1, C12H13F3N2O

Rotational constants (GHz): 1.740, 0.124, 0.120

31
O=C(Nc1ccc(C(F)(F)F)cc1)NC1CCC1
C -1.8479 -2.1690 -0.4865
C 0.7680 3.5759 2.8936
H 0.2466 3.9906 0.3404
C 1.2120 3.7674 0.7966
C 0.4344 0.5214 0.6569
C -1.9703 -3.2694 -1.3152
C 1.4578 4.6603 2.0338
H 2.5181 4.7325 2.2668
C -0.9107 -3.6357 -2.1391
H -2.6736 -1.8877 0.1548
C 1.0828 2.5764 1.7713
H -2.8844 -3.8449 -1.3171
H 1.1492 3.3662 3.8897
F -1.6855 -4.4482 -4.2081
N -0.6381 -0.3092 0.3856
C -0.6683 -1.4163 -0.4671
H 2.0517 2.1065 1.9186
O 1.5486 0.3704 0.1982
H -0.8479 1.8097 1.5879
H 1.0870 -3.1772 -2.7576
N 0.1179 1.5317 1.5350
C -1.0643 -4.7967 -3.0690
F -1.7954 -5.7787 -2.5245
H 1.3086 -1.2179 -1.2737
H 1.0233 5.6557 2.0351
C 0.3950 -1.7856 -1.2932
H -1.4580 -0.1842 0.9525
F 0.1132 -5.3239 -3.4192
C 0.2610 -2.8915 -2.1232
H 1.9754 3.7105 0.0259
H -0.3063 3.7610 2.9507